Computed conformers of COC(=O)[C@@]1(Oc2c[nH]cn2)CC[C@H]2NC[C@H]2C1 (isolated molecules, atoms numbered as in the SMILES, hydrogens last, machine-learned potential, ±0.4 kJ/mol)

conformer,shape,relative energy (kJ/mol)
1,C1-O2-C3-O4 6°; O2-C3-C5-O6 33°; C3-C5-O6-C7 63°; C5-O6-C7-C8 166°,0.0
2,C1-O2-C3-O4 -2°; O2-C3-C5-O6 -155°; C3-C5-O6-C7 61°; C5-O6-C7-C8 178°,2.8
3,C1-O2-C3-O4 -6°; O2-C3-C5-O6 -33°; C3-C5-O6-C7 -59°; C5-O6-C7-C8 -166°,3.6
4,C1-O2-C3-O4 6°; O2-C3-C5-O6 31°; C3-C5-O6-C7 63°; C5-O6-C7-C8 168°,6.0
5,C1-O2-C3-O4 3°; O2-C3-C5-O6 152°; C3-C5-O6-C7 -56°; C5-O6-C7-C8 179°,7.9